## Electron affinities of radicals (calculated, gas phase, 298.15 K, machine-learned potential, ±2 kJ/mol)

{"radical": "CN(C)N1CCC(C[NH])C1", "anion": "CN(C)N1CCC(C[NH-])C1", "electron_affinity_kj_per_mol": 83}
{"radical": "CN(C)N1CCC(C[O])C1", "anion": "CN(C)N1CCC(C[O-])C1", "electron_affinity_kj_per_mol": 205}